Conformers of CO[C@@]1(C)CN[C@@H]2[C@H]1[C@@H](O)C[C@H]2NC[C@H]1O[C@H](C)CCS1 (calculated, isolated molecules, atoms numbered as in the SMILES, hydrogens last, ±0.1 kcal/mol)

| conformer | shape | energy above the lowest (kcal/mol) |
| --- | --- | --- |
| 1 | C1-O2-C3-C4 66°; C8-C9-O10-H34 65°; C11-C12-N13-C14 -77°; C12-N13-C14-C15 167°; N13-C14-C15-O16 -54°; hydrogen bond O10-H···N13 2.19 Å; hydrogen bond O10-H···O16 2.29 Å | 0.00 |
| 2 | C1-O2-C3-C4 -63°; C8-C9-O10-H34 -63°; C11-C12-N13-C14 -168°; C12-N13-C14-C15 -178°; N13-C14-C15-O16 171°; C14 on C15 equatorial; C18 on C17 axial | 0.87 |
| 3 | C1-O2-C3-C4 -62°; C8-C9-O10-H34 -64°; C11-C12-N13-C14 -57°; C12-N13-C14-C15 -57°; N13-C14-C15-O16 176°; C14 on C15 equatorial; C18 on C17 axial | 1.05 |
| 4 | C1-O2-C3-C4 47°; C8-C9-O10-H34 -82°; C11-C12-N13-C14 -180°; C12-N13-C14-C15 -178°; N13-C14-C15-O16 62°; C14 on C15 equatorial; C18 on C17 axial | 1.75 |
| 5 | C1-O2-C3-C4 -52°; C8-C9-O10-H34 -67°; C11-C12-N13-C14 -65°; C12-N13-C14-C15 -175°; N13-C14-C15-O16 64°; C14 on C15 equatorial; C18 on C17 axial | 1.90 |